Distorted molecules, calculated positions (Å) and forces (eV/Å, ±0.009). Atoms in the order of the SMILES, hydrogens last

CC(=O)NC1=CCC1:

Energy above the relaxed shape: 11.008 eV

atom x y z Fx Fy Fz
C1 -3.003 0.218 -0.466 -2.309 3.919 -8.195
C2 -1.709 0.571 -0.432 8.330 8.893 5.690
O3 -1.276 1.956 -0.001 -2.447 -6.658 -3.089
N4 -0.759 -0.333 -0.134 1.285 0.787 -1.293
C5 0.599 -0.200 0.003 5.281 5.854 1.516
C6 1.556 0.957 0.358 -1.873 -21.736 -1.885
C7 2.632 0.021 0.703 -4.546 0.111 -20.229
C8 1.864 -1.146 0.083 -6.388 2.408 11.868
H9 -3.222 -0.656 -0.864 -0.390 -4.471 -2.228
H10 -3.508 0.987 -1.259 0.897 -1.594 1.924
H11 -3.554 0.230 0.291 -3.902 0.959 6.985
H12 -0.986 -1.246 -0.294 -1.079 -2.936 -0.496
H13 1.417 1.778 0.408 -3.000 18.342 1.457
H14 3.533 0.126 -0.472 -1.286 0.093 3.526
H15 3.025 0.050 1.463 7.498 -0.079 13.740
H16 1.937 -1.658 -0.694 2.012 -4.473 -6.553
H17 1.386 -1.802 1.082 1.917 0.580 -2.740

O=C(O)/C=C/C=C\Cl:

Energy above the relaxed shape: 1.892 eV

atom x y z Fx Fy Fz
O1 0.622 -0.021 -2.558 0.602 -0.599 0.586
C2 0.790 -0.896 -1.718 -0.591 0.624 -3.489
O3 1.262 -2.114 -1.984 1.817 -1.430 -3.273
C4 0.358 -0.865 -0.400 -1.699 0.685 6.036
C5 -0.254 0.238 0.197 2.499 1.410 -4.478
C6 -0.527 0.439 1.592 -0.563 1.394 -3.903
C7 -1.057 1.611 1.952 0.788 -4.935 4.693
Cl8 -1.299 2.928 1.172 -0.866 4.713 -3.048
H9 1.585 -2.228 -2.981 -1.198 0.897 3.110
H10 0.548 -1.746 0.300 -0.183 1.056 -1.360
H11 -0.253 1.227 -0.638 -0.428 -2.908 2.755
H12 -0.468 -0.393 2.182 0.127 -1.591 1.910
H13 -1.309 1.586 2.996 -0.305 0.681 0.460

C=C[C@@H]([SiH3])O/C=C/c1ccncc1:

Energy above the relaxed shape: 11.683 eV

atom x y z Fx Fy Fz
C1 1.195 0.663 2.823 -7.013 1.819 -4.273
C2 0.903 -0.575 2.664 -11.933 9.384 -5.649
C3 -0.532 -0.991 2.112 3.299 1.079 -4.181
Si4 -1.724 -1.520 3.379 4.177 2.723 5.018
O5 -1.131 0.173 1.310 -2.909 -3.120 13.914
C6 -0.962 0.527 0.224 8.001 -4.338 -12.841
C7 0.002 -0.251 -0.744 -17.419 13.874 -2.757
C8 0.171 0.323 -1.948 3.856 -0.435 -2.894
C9 -0.723 1.002 -2.625 7.949 0.080 -8.590
C10 -0.315 1.312 -4.083 0.274 -0.943 3.279
N11 0.872 1.007 -4.603 -4.897 2.673 -2.650
C12 1.659 0.493 -3.757 10.142 0.613 -11.206
C13 1.486 0.162 -2.631 -5.565 -3.085 13.199
H14 2.038 0.904 3.149 6.965 2.452 2.897
H15 0.513 1.431 2.288 1.360 -1.080 1.494
H16 1.359 -1.236 2.945 8.908 -12.637 5.366
H17 -0.312 -1.692 1.228 -0.557 0.246 1.495
H18 -1.121 -2.640 4.239 -0.056 0.827 -0.560
H19 -2.770 -2.018 2.889 -5.484 -2.336 -2.700
H20 -2.033 -0.247 4.293 0.343 -1.408 -1.008
H21 -1.629 1.114 -0.219 -2.661 3.138 -1.428
H22 0.546 -0.705 -0.336 14.237 -11.890 9.955
H23 -1.574 1.236 -2.396 -9.201 2.287 2.669
H24 -1.029 1.764 -4.705 -0.828 0.552 -0.812
H25 2.857 0.267 -4.219 -3.286 0.659 1.148
H26 2.130 -0.291 -1.986 2.296 -1.133 1.113